**Vibrations of CN(C)[C@@H]1CC[C@@H](NC[C@@H]2CC[C@@H](NO)C2)[C@@H]1B(O)O, C13H28BN3O3 (calculated, gas phase, harmonic)**

Harmonic vibrations (cm^-1): 5, 19, 32, 52, 56, 71, 114, 122, 144, 157, 168, 177, 182, 219, 249, 258, 271, 276, 316, 322, 341, 374, 392, 396, 405, 427, 460, 481, 490, 514, 547, 549, 578, 596, 629, 668, 675, 786, 792, 823, 838, 878, 882, 892, 910, 921, 928, 940, 945, 962, 980, 991, 999, 1014, 1034, 1038, 1049, 1060, 1062, 1066, 1084, 1110, 1114, 1119, 1137, 1139, 1153, 1169, 1177, 1200, 1210, 1228, 1231, 1246, 1250, 1259, 1271, 1274, 1299, 1304, 1315, 1316, 1321, 1326, 1335, 1342, 1347, 1349, 1360, 1376, 1388, 1391, 1399, 1421, 1427, 1430, 1443, 1475, 1486, 1491, 1494, 1497, 1498, 1501, 1501, 1507, 1509, 1513, 1513, 1520, 2897, 2952, 2961, 2967, 3018, 3024, 3031, 3031, 3033, 3039, 3047, 3051, 3077, 3084, 3092, 3094, 3094, 3106, 3112, 3115, 3127, 3138, 3145, 3384, 3449, 3502, 3838, 3844
Zero-point energy: 269.5 kcal/mol
Entropy at 298.15 K (vibrations below 60 cm^-1 counted as 60): 626.0 J/(mol K)
Rotational constants (GHz): 0.663, 0.155, 0.150